Calculated enthalpies of isomers (isolated molecules, 298.15 K)

C17H29N3O2S (±4 kJ/mol):

isomer: ΔH relative to the lowest isomer listed (kJ/mol)
- C=C[C@H]1NCC[C@H](C(=O)N[C@H]2CS[C@@H]3[C@@H]2CNC[C@H]3C(C)C)O1: 71
- CC(C)c1ccnc(NS(=O)(=O)[C@H]2CC[C@@H](C(C)(C)C)NC2)c1: 0

C5H7NS (±0.7 kJ/mol):

- CSC/C=C/C#N: 4
- CSC/C=C\C#N: 0

C8H19OP (±1.9 kJ/mol):

- CC(C)[C@H](CO)CP(C)C: 154
- CCCC[C@H](C)P(C)(C)=O: 0

C7H9N3O (±0.9 kJ/mol):

- C=C[C@H](C#N)N/C=C/C(N)=O: 15
- C=C[C@H](C#N)N/C=C\C(N)=O: 0

C4H6BrNO3 (±0.8 kJ/mol):

- CC(=O)O/C(CBr)=N/O: 5
- CC(=O)O/C(CBr)=N\O: 0

C9H16N2O3Si (±1 kJ/mol):

- CC(=O)N[C@H]1C(=O)NC(=O)[C@@H]1[Si](C)(C)C: 4
- CC(=O)N[C@H]1C(=O)NC(=O)[C@H]1[Si](C)(C)C: 0

C10H9N9O2 (±1.3 kJ/mol):

- O=C(NCc1ncno1)c1n[nH]cc1/C=N\c1nc[nH]n1: 26
- O=C(NCc1ncno1)c1n[nH]cc1/C=N/c1nc[nH]n1: 0

C18H15N3OS (±4 kJ/mol):

- C=Cc1ccnc2cc(SCc3ccnc(C(N)=O)c3)ccc12: 61
- O=C(Nc1ccccc1SCc1ccncn1)c1ccccc1: 46
- NC(=O)c1cc(Cc2cccc(Sc3cccnc3)c2)ccn1: 35
- O=C(Nc1cccc2cnccc12)N[C@H]1CSc2ccccc21: 0